Isomers, computed (isolated molecules, 298.15 K, ±0.3 kcal/mol)

**C15H22BrFN2O4**

| isomer | ΔH relative to the lowest isomer listed (kcal/mol) |
| --- | --- |
| CO[C@@]1(O)CC[C@](F)(OCc2ccnc(CCO)c2)C[C@@H](Br)N1 | 2.1 |
| CO[C@@]1(O)CC[C@@](F)(OCc2ccnc(CCO)c2)C[C@@H](Br)N1 | 1.5 |
| CO[C@@]1(O)CC[C@@](F)(OCc2ccnc(CCO)c2)C[C@H](Br)N1 | 0.9 |
| CO[C@@]1(O)CC[C@](F)(OCc2ccnc(CCO)c2)C[C@H](Br)N1 | 0.0 |

**C14H27BN2O2**

| isomer | ΔH relative to the lowest isomer listed (kcal/mol) |
| --- | --- |
| C=CN1CC[C@@H]2CCN(C(C)(C)C)C[C@@H]2[C@H]1B(O)O | 5.8 |
| C=CN1CC[C@@H]2CCN(C(C)(C)C)C[C@H]2[C@H]1B(O)O | 4.5 |
| C=CN1CC[C@@H]2CCN(C(C)(C)C)C[C@@H]2[C@@H]1B(O)O | 3.0 |
| C=CN1CC[C@@H]2CCN(C(C)(C)C)C[C@H]2[C@@H]1B(O)O | 0.0 |

**C9H18N2O2**

| isomer | ΔH relative to the lowest isomer listed (kcal/mol) |
| --- | --- |
| CO/C(CCC(C)=O)=N\CN(C)C | 2.0 |
| CO/C(CCC(C)=O)=N/CN(C)C | 0.0 |

**C12H12F3NO**

| isomer | ΔH relative to the lowest isomer listed (kcal/mol) |
| --- | --- |
| COC/C=C\C=N/c1ccc(C(F)(F)F)cc1 | 5.1 |
| COC/C=C\C=N\c1ccc(C(F)(F)F)cc1 | 2.3 |
| COC/C=C/C=N\c1ccc(C(F)(F)F)cc1 | 2.0 |
| COC/C=C/C=N/c1ccc(C(F)(F)F)cc1 | 0.0 |